## Computed heats of reaction (gas phase, 298.15 K, from a machine-learned potential, ±0.7 kcal/mol)

reaction: reaction enthalpy (kcal/mol), ΔG (kcal/mol), log10 K
Cc1ccc(O)s1 + chlorine (ClCl) ⇌ Oc1ccc(CCl)s1 + hydrogen chloride (Cl): -27.0, -26.4, 19.3
Cc1ccc(S(C)(=O)=O)s1 + chlorine (ClCl) ⇌ Cc1sc(S(C)(=O)=O)cc1Cl + hydrogen chloride (Cl): -27.7, -27.4, 20.1
Cc1ccc(S(C)(=O)=O)s1 + nitric acid (O[N+](=O)[O-]) ⇌ Cc1sc(S(C)(=O)=O)cc1[N+](=O)[O-] + water (O): -27.3, -25.3, 18.6
2-chlorothiophene (Clc1cccs1) + chlorine (ClCl) ⇌ Clc1ccc(Cl)s1 + hydrogen chloride (Cl): -24.9, -24.1, 17.7
2-chlorothiophene (Clc1cccs1) + chlorine (ClCl) ⇌ Clc1ccsc1Cl + hydrogen chloride (Cl): -26.8, -26.4, 19.3
FC(F)(F)Oc1ccc(Oc2ccccc2)s1 + chlorine (ClCl) ⇌ FC(F)(F)Oc1sc(Oc2ccccc2)cc1Cl + hydrogen chloride (Cl): -25.9, -25.2, 18.5
FC(F)(F)Oc1ccc(Oc2ccccc2)s1 + chlorine (ClCl) ⇌ FC(F)(F)Oc1ccc(Oc2ccc(Cl)cc2)s1 + hydrogen chloride (Cl): -27.5, -27.0, 19.8